# Computed tautomeric equilibria (gas phase, 298.15 K, ±0.03 eV)

tautomer A: tautomer B | ΔH (A to B) (eV) | ΔG (A to B) (eV)
- CP(C)C(C=CO)CS(C)(=O)=O: CP(C)C(CC=O)CS(C)(=O)=O | -0.247 | -0.256
- O=C(O)C1N=c2ccc([N+](=O)[O-])cc2=N1: O=C(O)c1nc2ccc([N+](=O)[O-])cc2[nH]1 | -1.712 | -1.688
- O=C(O)c1nc2cc([N+](=O)[O-])ccc2[nH]1: O=C(O)c1nc2ccc([N+](=O)[O-])cc2[nH]1 | 0.007 | 0.007
- O=[N+]([O-])c1ccc2c(c1)=NC(=C(O)O)N=2: O=C(O)c1nc2ccc([N+](=O)[O-])cc2[nH]1 | -1.134 | -1.142
- COCC1CCC(=C(O)O)CC1: COCC1CCC(C(=O)O)CC1 | -1.129 | -1.100
- C=C(O)Oc1ccnc(C2CC2)n1: CC(=O)Oc1ccnc(C2CC2)n1 | -0.849 | -0.891